Vibrations of CCC/C=C/Cl, C5H9Cl (calculated, isolated molecules, harmonic)

Frequencies (harmonic, cm-1): 73, 91, 144, 246, 268, 291, 358, 502, 745, 790, 821, 892, 916, 961, 1034, 1074, 1124, 1150, 1243, 1284, 1309, 1324, 1335, 1394, 1418, 1487, 1501, 1508, 1516, 1682, 3020, 3035, 3037, 3060, 3081, 3110, 3118, 3165, 3208
Zero-point energy: 80.5 kcal/mol
Entropy at 298.15 K (vibrations below 60 cm^-1 counted as 60): 360.9 J/(mol K)
Rotational constants (GHz): 15.362, 0.844, 0.835